Bond lengths and angles (calculated, isolated molecules, atoms numbered as in the SMILES, hydrogens last)

**CC(C)[C@@H]1CC[C@@]2(Cl)C[C@H](NO)C[C@@]2(CN)C1**

bond: length (Å)
- C1-C2: 1.526
- C2-C3: 1.525
- C2-C4: 1.538
- C4-C5: 1.525
- C5-C6: 1.518
- C6-C7: 1.529
- C7-Cl8: 1.813
- C7-C9: 1.526
- C9-C10: 1.545
- C10-N11: 1.458
- N11-O12: 1.445
- C10-C13: 1.544
- C13-C14: 1.542
- C14-C15: 1.537
- C15-N16: 1.465
- C14-C17: 1.537
- C17-C4: 1.525
- C14-C7: 1.551

angle: value (degrees)
- C1-C2-C3: 109.9
- C1-C2-C4: 113.8
- C3-C2-C4: 111.3
- C2-C4-C5: 114.4
- C2-C4-C17: 111.7
- C5-C4-C17: 108.7
- C4-C5-C6: 109.4
- C5-C6-C7: 114.3
- C6-C7-Cl8: 107.4
- C6-C7-C9: 108.9
- C6-C7-C14: 112.2
- Cl8-C7-C9: 110.9
- Cl8-C7-C14: 111.6
- C9-C7-C14: 105.9

**CC(C)[C@@H]1CC[C@@]23CCCC[C@@H]2CN(C#N)[C@H]3C1**

bond: length (Å)
- C1-C2: 1.527
- C2-C3: 1.527
- C2-C4: 1.536
- C4-C5: 1.528
- C5-C6: 1.524
- C6-C7: 1.536
- C7-C8: 1.531
- C8-C9: 1.525
- C9-C10: 1.522
- C10-C11: 1.521
- C11-C12: 1.530
- C12-C13: 1.532
- C13-N14: 1.473
- N14-C15: 1.328
- C15#N16: 1.165
- N14-C17: 1.476
- C17-C18: 1.520
- C18-C4: 1.527
- C12-C7: 1.545
- C17-C7: 1.533

angle: value (degrees)
- C1-C2-C3: 109.1
- C1-C2-C4: 111.8
- C3-C2-C4: 111.8
- C2-C4-C5: 112.7
- C2-C4-C18: 111.5
- C5-C4-C18: 108.8
- C4-C5-C6: 111.2
- C5-C6-C7: 113.8
- C6-C7-C8: 110.0
- C6-C7-C12: 109.2
- C6-C7-C17: 109.3
- C8-C7-C12: 113.1
- C8-C7-C17: 113.1
- C12-C7-C17: 101.9

**CC(C)[C@@H]1CC[C@@]23CCCC[C@H]2CN(C#N)[C@H]3C1**

bond: length (Å)
- C1-C2: 1.527
- C2-C3: 1.527
- C2-C4: 1.536
- C4-C5: 1.527
- C5-C6: 1.526
- C6-C7: 1.537
- C7-C8: 1.526
- C8-C9: 1.534
- C9-C10: 1.531
- C10-C11: 1.532
- C11-C12: 1.515
- C12-C13: 1.523
- C13-N14: 1.478
- N14-C15: 1.329
- C15#N16: 1.165
- N14-C17: 1.484
- C17-C18: 1.517
- C18-C4: 1.527
- C12-C7: 1.537
- C17-C7: 1.528

angle: value (degrees)
- C1-C2-C3: 109.1
- C1-C2-C4: 111.9
- C3-C2-C4: 111.8
- C2-C4-C5: 112.6
- C2-C4-C18: 111.6
- C5-C4-C18: 108.6
- C4-C5-C6: 111.9
- C5-C6-C7: 112.9
- C6-C7-C8: 111.9
- C6-C7-C12: 112.3
- C6-C7-C17: 108.9
- C8-C7-C12: 108.1
- C8-C7-C17: 115.2
- C12-C7-C17: 99.9

**CC(C)[C@@H]1CC[C@H]2[C@@H](CC[C@]2(C)CNC2CCCCC2)CN1**

bond: length (Å)
- C1-C2: 1.526
- C2-C3: 1.523
- C2-C4: 1.532
- C4-C5: 1.553
- C5-C6: 1.526
- C6-C7: 1.542
- C7-C8: 1.528
- C8-C9: 1.526
- C9-C10: 1.543
- C10-C11: 1.557
- C11-C12: 1.528
- C11-C13: 1.535
- C13-N14: 1.457
- N14-C15: 1.459
- C15-C16: 1.524
- C16-C17: 1.525
- C17-C18: 1.525
- C18-C19: 1.524
- C19-C20: 1.526
- C8-C21: 1.527
- C21-N22: 1.458
- N22-C4: 1.462
- C11-C7: 1.552
- C20-C15: 1.531

angle: value (degrees)
- C1-C2-C3: 109.9
- C1-C2-C4: 110.8
- C3-C2-C4: 111.7
- C2-C4-C5: 111.5
- C2-C4-N22: 110.8
- C5-C4-N22: 115.6
- C4-C5-C6: 113.6
- C5-C6-C7: 114.1
- C6-C7-C8: 115.7
- C6-C7-C11: 116.0
- C8-C7-C11: 103.7
- C7-C8-C9: 102.4
- C7-C8-C21: 114.2
- C9-C8-C21: 114.1

**CC(C)[C@@H]1CC[C@H]2[C@H](CC[C@@]2(C)CNC2CCCCC2)CN1**

bond: length (Å)
- C1-C2: 1.526
- C2-C3: 1.526
- C2-C4: 1.536
- C4-C5: 1.555
- C5-C6: 1.526
- C6-C7: 1.532
- C7-C8: 1.540
- C8-C9: 1.531
- C9-C10: 1.533
- C10-C11: 1.549
- C11-C12: 1.529
- C11-C13: 1.532
- C13-N14: 1.454
- N14-C15: 1.458
- C15-C16: 1.524
- C16-C17: 1.524
- C17-C18: 1.525
- C18-C19: 1.525
- C19-C20: 1.526
- C8-C21: 1.527
- C21-N22: 1.462
- N22-C4: 1.463
- C11-C7: 1.562
- C20-C15: 1.526

angle: value (degrees)
- C1-C2-C3: 110.7
- C1-C2-C4: 112.2
- C3-C2-C4: 112.6
- C2-C4-C5: 110.9
- C2-C4-N22: 110.1
- C5-C4-N22: 111.3
- C4-C5-C6: 114.2
- C5-C6-C7: 111.8
- C6-C7-C8: 117.3
- C6-C7-C11: 117.8
- C8-C7-C11: 106.8
- C7-C8-C9: 101.4
- C7-C8-C21: 117.3
- C9-C8-C21: 110.5

**CC(C)[C@@H]1CC[C@@H]2[C@@H]1CCCN2CSc1ccnc2ccccc12**

bond: length (Å)
- C1-C2: 1.526
- C2-C3: 1.526
- C2-C4: 1.538
- C4-C5: 1.555
- C5-C6: 1.540
- C6-C7: 1.522
- C7-C8: 1.526
- C8-C9: 1.517
- C9-C10: 1.528
- C10-C11: 1.522
- C11-N12: 1.463
- N12-C13: 1.425
- C13-S14: 1.871
- S14-C15: 1.768
- C15:C16: 1.374
- C16:C17: 1.410
- C17:N18: 1.313
- N18:C19: 1.364
- C19:C20: 1.416
- C20:C21: 1.370
- C21:C22: 1.412
- C22:C23: 1.371
- C23:C24: 1.417
- C8-C4: 1.541
- C24:C15: 1.426
- N12-C7: 1.456
- C24:C19: 1.421

angle: value (degrees)
- C1-C2-C3: 109.6
- C1-C2-C4: 109.6
- C3-C2-C4: 115.4
- C2-C4-C5: 114.0
- C2-C4-C8: 116.7
- C5-C4-C8: 103.5
- C4-C5-C6: 106.8
- C5-C6-C7: 102.9
- C6-C7-C8: 101.4
- C6-C7-N12: 116.5
- C8-C7-N12: 110.2
- C7-C8-C9: 112.3
- C7-C8-C4: 104.6
- C9-C8-C4: 120.9